Bond strengths, calculated (isolated molecules, 298.15 K, ±0.03 eV)

**FC(F)CSCc1ccc(C(F)(F)F)cc1**

{"bond": "C-S", "radicals_formed": "FC(F)C[S] + [CH2]c1ccc(C(F)(F)F)cc1", "bond_dissociation_enthalpy_ev": 2.768}
{"bond": "C-S", "radicals_formed": "[CH2]C(F)F + FC(F)(F)c1ccc(C[S])cc1", "bond_dissociation_enthalpy_ev": 3.362}
{"bond": "C-H", "radicals_formed": "FC(F)CS[CH]c1ccc(C(F)(F)F)cc1 + [H] (hydrogen atom)", "bond_dissociation_enthalpy_ev": 3.698}
{"bond": "C-C", "radicals_formed": "F[CH]F + [CH2]SCc1ccc(C(F)(F)F)cc1", "bond_dissociation_enthalpy_ev": 3.854}
{"bond": "C-H", "radicals_formed": "FC(F)[CH]SCc1ccc(C(F)(F)F)cc1 + [H] (hydrogen atom)", "bond_dissociation_enthalpy_ev": 4.165}
{"bond": "C-C", "radicals_formed": "[CH2]SCC(F)F + FC(F)(F)c1cc[c]cc1", "bond_dissociation_enthalpy_ev": 4.261}
{"bond": "C-H", "radicals_formed": "F[C](F)CSCc1ccc(C(F)(F)F)cc1 + [H] (hydrogen atom)", "bond_dissociation_enthalpy_ev": 4.389}
{"bond": "C-C", "radicals_formed": "FC(F)CSCc1cc[c]cc1 + F[C](F)F", "bond_dissociation_enthalpy_ev": 4.800}
{"bond": "C-H", "radicals_formed": "FC(F)CSCc1[c]cc(C(F)(F)F)cc1 + [H] (hydrogen atom)", "bond_dissociation_enthalpy_ev": 4.946}
{"bond": "C-H", "radicals_formed": "FC(F)CSCc1c[c]c(C(F)(F)F)cc1 + [H] (hydrogen atom)", "bond_dissociation_enthalpy_ev": 4.955}
{"bond": "C-F", "radicals_formed": "F[C](F)c1ccc(CSCC(F)F)cc1 + [F] (fluorine atom)", "bond_dissociation_enthalpy_ev": 5.160}
{"bond": "C-F", "radicals_formed": "[F] (fluorine atom) + F[CH]CSCc1ccc(C(F)(F)F)cc1", "bond_dissociation_enthalpy_ev": 5.195}

**N#CCNC(=O)NCCO**

{"bond": "C-N", "radicals_formed": "[CH2]C#N + [NH]C(=O)NCCO", "bond_dissociation_enthalpy_ev": 3.517}
{"bond": "C-C", "radicals_formed": "[CH2]NC(=O)NCC#N + [CH2]O", "bond_dissociation_enthalpy_ev": 3.594}
{"bond": "C-H", "radicals_formed": "N#C[CH]NC(=O)NCCO + [H] (hydrogen atom)", "bond_dissociation_enthalpy_ev": 3.658}
{"bond": "C-H", "radicals_formed": "N#CCNC(=O)NC[CH]O + [H] (hydrogen atom)", "bond_dissociation_enthalpy_ev": 4.018}
{"bond": "C-N", "radicals_formed": "N#CCNC([NH])=O + [CH2]CO", "bond_dissociation_enthalpy_ev": 4.099}
{"bond": "C-H", "radicals_formed": "N#CCNC(=O)N[CH]CO + [H] (hydrogen atom)", "bond_dissociation_enthalpy_ev": 4.128}
{"bond": "C-N", "radicals_formed": "N#CC[NH] + O=[C]NCCO", "bond_dissociation_enthalpy_ev": 4.128}
{"bond": "C-N", "radicals_formed": "N#CCN[C]=O + [NH]CCO", "bond_dissociation_enthalpy_ev": 4.172}
{"bond": "C-O", "radicals_formed": "[CH2]CNC(=O)NCC#N + [OH] (hydroxyl radical)", "bond_dissociation_enthalpy_ev": 4.188}
{"bond": "N-H", "radicals_formed": "N#CC[N]C(=O)NCCO + [H] (hydrogen atom)", "bond_dissociation_enthalpy_ev": 4.464}
{"bond": "N-H", "radicals_formed": "N#CCNC(=O)[N]CCO + [H] (hydrogen atom)", "bond_dissociation_enthalpy_ev": 4.488}
{"bond": "O-H", "radicals_formed": "N#CCNC(=O)NCC[O] + [H] (hydrogen atom)", "bond_dissociation_enthalpy_ev": 4.601}
{"bond": "C-C", "radicals_formed": "[C]#N + [CH2]NC(=O)NCCO", "bond_dissociation_enthalpy_ev": 4.802}

**C=Cc1cc(S(C)(=O)=O)nc(C(C)(C)C)n1**

{"bond": "C-S", "radicals_formed": "C=Cc1cc([S](=O)=O)nc(C(C)(C)C)n1 + [CH3] (methyl radical)", "bond_dissociation_enthalpy_ev": 3.170}
{"bond": "C-S", "radicals_formed": "C=Cc1c[c]nc(C(C)(C)C)n1 + C[S](=O)=O", "bond_dissociation_enthalpy_ev": 3.232}
{"bond": "C-C", "radicals_formed": "C=Cc1cc(S(C)(=O)=O)nc([C](C)C)n1 + [CH3] (methyl radical)", "bond_dissociation_enthalpy_ev": 3.298}
{"bond": "C-C", "radicals_formed": "C=Cc1cc(S(C)(=O)=O)n[c]n1 + C[C](C)C (tert-butyl radical)", "bond_dissociation_enthalpy_ev": 4.348}
{"bond": "C-H", "radicals_formed": "[CH2]C(C)(C)c1nc(C=C)cc(S(C)(=O)=O)n1 + [H] (hydrogen atom)", "bond_dissociation_enthalpy_ev": 4.473}
{"bond": "C-H", "radicals_formed": "[CH2]S(=O)(=O)c1cc(C=C)nc(C(C)(C)C)n1 + [H] (hydrogen atom)", "bond_dissociation_enthalpy_ev": 4.545}
{"bond": "C-H", "radicals_formed": "C=[C]c1cc(S(C)(=O)=O)nc(C(C)(C)C)n1 + [H] (hydrogen atom)", "bond_dissociation_enthalpy_ev": 4.640}
{"bond": "C-H", "radicals_formed": "[CH]=Cc1cc(S(C)(=O)=O)nc(C(C)(C)C)n1 + [H] (hydrogen atom)", "bond_dissociation_enthalpy_ev": 4.857}
{"bond": "C-C", "radicals_formed": "[CH]=C (vinyl radical) + CC(C)(C)c1n[c]cc(S(C)(=O)=O)n1", "bond_dissociation_enthalpy_ev": 4.885}
{"bond": "C-H", "radicals_formed": "C=Cc1[c]c(S(C)(=O)=O)nc(C(C)(C)C)n1 + [H] (hydrogen atom)", "bond_dissociation_enthalpy_ev": 5.052}

**O=[N+]([O-])C=C(O)COc1ccccc1**

{"bond": "C-O", "radicals_formed": "[CH2]C(O)=C[N+](=O)[O-] + [O]c1ccccc1 (phenoxy radical)", "bond_dissociation_enthalpy_ev": 2.356}
{"bond": "C-N", "radicals_formed": "O=[N+][O-] + [CH]=C(O)COc1ccccc1", "bond_dissociation_enthalpy_ev": 3.504}
{"bond": "C-H", "radicals_formed": "O=[N+]([O-])C=C(O)[CH]Oc1ccccc1 + [H] (hydrogen atom)", "bond_dissociation_enthalpy_ev": 3.682}
{"bond": "O-H", "radicals_formed": "[O]C(=C[N+](=O)[O-])COc1ccccc1 + [H] (hydrogen atom)", "bond_dissociation_enthalpy_ev": 4.217}
{"bond": "C-C", "radicals_formed": "O=[N+]([O-])C=[C]O + [CH2]Oc1ccccc1", "bond_dissociation_enthalpy_ev": 4.402}
{"bond": "C-O", "radicals_formed": "[O]CC(O)=C[N+](=O)[O-] + [c]1ccccc1 (phenyl radical)", "bond_dissociation_enthalpy_ev": 4.418}
{"bond": "C-H", "radicals_formed": "O=[N+]([O-])C=C(O)COc1[c]cccc1 + [H] (hydrogen atom)", "bond_dissociation_enthalpy_ev": 4.881}
{"bond": "C-H", "radicals_formed": "O=[N+]([O-])C=C(O)COc1c[c]ccc1 + [H] (hydrogen atom)", "bond_dissociation_enthalpy_ev": 4.896}
{"bond": "C-H", "radicals_formed": "O=[N+]([O-])C=C(O)COc1cc[c]cc1 + [H] (hydrogen atom)", "bond_dissociation_enthalpy_ev": 4.939}
{"bond": "C-O", "radicals_formed": "O=[N+]([O-])C=[C]COc1ccccc1 + [OH] (hydroxyl radical)", "bond_dissociation_enthalpy_ev": 5.171}
{"bond": "C-H", "radicals_formed": "O=[N+]([O-])[C]=C(O)COc1ccccc1 + [H] (hydrogen atom)", "bond_dissociation_enthalpy_ev": 5.278}

**C#Cc1cc2cccc(N(C)C)c2[nH]1**

{"bond": "C-N", "radicals_formed": "C#Cc1cc2cccc([N]C)c2[nH]1 + [CH3] (methyl radical)", "bond_dissociation_enthalpy_ev": 2.816}
{"bond": "N-H", "radicals_formed": "C#CC1=Cc2cccc(N(C)C)c2[N]1 + [H] (hydrogen atom)", "bond_dissociation_enthalpy_ev": 3.830}
{"bond": "C-H", "radicals_formed": "C#Cc1cc2cccc(N([CH2])C)c2[nH]1 + [H] (hydrogen atom)", "bond_dissociation_enthalpy_ev": 3.934}
{"bond": "C-N", "radicals_formed": "C#Cc1cc2ccc[c]c2[nH]1 + C[N]C", "bond_dissociation_enthalpy_ev": 4.144}
{"bond": "C-H", "radicals_formed": "C#Cc1cc2c[c]cc(N(C)C)c2[nH]1 + [H] (hydrogen atom)", "bond_dissociation_enthalpy_ev": 4.886}
{"bond": "C-H", "radicals_formed": "C#Cc1cc2cc[c]c(N(C)C)c2[nH]1 + [H] (hydrogen atom)", "bond_dissociation_enthalpy_ev": 4.891}
{"bond": "C-H", "radicals_formed": "C#Cc1cc2[c]ccc(N(C)C)c2[nH]1 + [H] (hydrogen atom)", "bond_dissociation_enthalpy_ev": 4.935}
{"bond": "C-H", "radicals_formed": "C#Cc1[c]c2cccc(N(C)C)c2[nH]1 + [H] (hydrogen atom)", "bond_dissociation_enthalpy_ev": 5.221}
{"bond": "C-H", "radicals_formed": "[C]#Cc1cc2cccc(N(C)C)c2[nH]1 + [H] (hydrogen atom)", "bond_dissociation_enthalpy_ev": 5.317}
{"bond": "C-C", "radicals_formed": "[C]#C + CN(C)c1cccc2c[c][nH]c12", "bond_dissociation_enthalpy_ev": 6.372}